Conformers, calculated (gas phase, atoms numbered as in the SMILES, hydrogens last, ±0.1 kcal/mol):

C=CCC/C(=N/C)P(C)C

conformer: shape | ΔE (kcal/mol)
1: C1-C2-C3-C4 117°; C2-C3-C4-C5 178°; C3-C4-C5-N6 -4°; C4-C5-P8-C9 105° | 0.00
2: C1-C2-C3-C4 119°; C2-C3-C4-C5 180°; C3-C4-C5-N6 -90°; C4-C5-P8-C9 -105° | 0.45
3: C1-C2-C3-C4 -116°; C2-C3-C4-C5 -178°; C3-C4-C5-N6 -90°; C4-C5-P8-C9 -105° | 0.72
4: C1-C2-C3-C4 0°; C2-C3-C4-C5 -178°; C3-C4-C5-N6 -90°; C4-C5-P8-C9 -4° | 0.76
5: C1-C2-C3-C4 -131°; C2-C3-C4-C5 59°; C3-C4-C5-N6 -96°; C4-C5-P8-C9 -101° | 0.77

C=CCC/C(=N\C)P(C)C

1: C1-C2-C3-C4 -118°; C2-C3-C4-C5 -177°; C3-C4-C5-N6 -79°; C4-C5-P8-C9 177° | 0.00
2: C1-C2-C3-C4 -1°; C2-C3-C4-C5 -180°; C3-C4-C5-N6 -90°; C4-C5-P8-C9 175° | 0.49
3: C1-C2-C3-C4 -118°; C2-C3-C4-C5 -60°; C3-C4-C5-N6 106°; C4-C5-P8-C9 -68° | 0.62
4: C1-C2-C3-C4 -112°; C2-C3-C4-C5 67°; C3-C4-C5-N6 -103°; C4-C5-P8-C9 75° | 0.78
5: C1-C2-C3-C4 -116°; C2-C3-C4-C5 62°; C3-C4-C5-N6 66°; C4-C5-P8-C9 168° | 1.18

C=CCC/C(=N/C)[Si](C)(C)C

1: C1-C2-C3-C4 -115°; C2-C3-C4-C5 -178°; C3-C4-C5-N6 3°; C4-C5-Si8-C9 1° | 0.00
2: C1-C2-C3-C4 119°; C2-C3-C4-C5 -178°; C3-C4-C5-N6 -97°; C4-C5-Si8-C9 9° | 0.02
3: C1-C2-C3-C4 116°; C2-C3-C4-C5 71°; C3-C4-C5-N6 6°; C4-C5-Si8-C9 -118° | 0.10
4: C1-C2-C3-C4 0°; C2-C3-C4-C5 179°; C3-C4-C5-N6 2°; C4-C5-Si8-C9 -116° | 0.22
5: C1-C2-C3-C4 -128°; C2-C3-C4-C5 61°; C3-C4-C5-N6 -103°; C4-C5-Si8-C9 14° | 0.30

C=CCC/C(=N/C)c1ccc(N)cc1

1: C1-C2-C3-C4 -122°; C2-C3-C4-C5 59°; C3-C4-C5-N6 -119°; C4-C5-C8-C9 54°; C10-C11-N12-H27 157° | 0.00
2: C1-C2-C3-C4 118°; C2-C3-C4-C5 -179°; C3-C4-C5-N6 -109°; C4-C5-C8-C9 57°; C10-C11-N12-H27 -26° | 0.65
3: C1-C2-C3-C4 0°; C2-C3-C4-C5 179°; C3-C4-C5-N6 112°; C4-C5-C8-C9 -56°; C10-C11-N12-H27 -157° | 0.88
4: C1-C2-C3-C4 113°; C2-C3-C4-C5 -73°; C3-C4-C5-N6 -32°; C4-C5-C8-C9 121°; C10-C11-N12-H27 26° | 1.35